Electron affinities of radicals, calculated (isolated molecules, 298.15 K, ±0.02 eV)

radical	anion	electron affinity (eV)
[CH2]C(=O)NCC(=S)OCC(=C)C	C=C(C)COC(=S)CNC([CH2-])=O	1.895
C#CCCOC(=S)[CH]S(C)=O	C#CCCOC(=S)[CH-]S(C)=O	2.909
C=C(C)COC(=S)C[N]C(C)=O	C=C(C)COC(=S)C[N-]C(C)=O	3.082
[C]#CCCOC(C)=S	[C-]#CCCOC(C)=S	3.177
[C]#CCCOC(=S)CC(C)C	[C-]#CCCOC(=S)CC(C)C	3.207
[C]#CCCOC(=S)CC(=C)C	[C-]#CCCOC(=S)CC(=C)C	3.272
[C]#CCCOC(=S)Cc1ccc(OC)cc1	[C-]#CCCOC(=S)Cc1ccc(OC)cc1	3.307
[C]#CCCC(=S)OCc1ccc(C(F)(F)F)cc1	[C-]#CCCC(=S)OCc1ccc(C(F)(F)F)cc1	3.436
[C]#CCOC(=S)CCC	[C-]#CCOC(=S)CCC	3.442
[C]#CCCOC(=S)CS(C)=O	[C-]#CCCOC(=S)CS(C)=O	3.542
[C]#CCOC(=S)CCF	[C-]#CCOC(=S)CCF	3.553
[C]#CCOC(=S)CCCl	[C-]#CCOC(=S)CCCl	3.575